A molecule relaxed and distorted, calculated positions (pm). Atoms in the order of the SMILES, hydrogens last

C#CCC(O)(O)[Si](C)(C)C

46 zJ higher:
atom x y z
C1 -254.1 306.5 107.6
C2 -186.8 236.5 36.0
C3 -110.0 138.2 -33.7
C4 -41.0 39.7 57.1
O5 -144.5 -34.8 118.1
O6 39.5 105.2 153.1
Si7 72.4 -87.7 -29.6
C8 134.4 -203.5 101.8
C9 212.7 5.2 -110.0
C10 -29.2 -177.8 -157.5
H11 -314.4 371.0 166.5
H12 -21.9 198.7 -88.3
H13 -161.1 92.8 -114.9
H14 -210.2 26.7 152.9
H15 -11.1 178.3 190.7
H16 50.9 -254.4 150.0
H17 201.0 -279.0 59.7
H18 188.8 -148.3 178.4
H19 268.0 62.8 -35.7
H20 177.4 74.1 -186.8
H21 282.2 -64.0 -157.7
H22 -115.6 -225.4 -111.1
H23 -65.2 -110.7 -235.6
H24 30.3 -255.4 -205.9

Relaxed:
atom x y z
C1 -254.1 306.5 107.6
C2 -186.8 236.5 36.0
C3 -101.9 143.6 -38.8
C4 -41.0 39.7 57.1
O5 -144.5 -34.8 118.1
O6 39.5 105.2 153.1
Si7 72.4 -87.7 -29.6
C8 134.4 -203.5 101.8
C9 212.7 5.2 -110.0
C10 -29.2 -177.8 -157.5
H11 -314.4 371.0 166.5
H12 -21.9 198.7 -88.3
H13 -161.1 92.8 -114.9
H14 -210.2 26.7 152.9
H15 -11.1 178.3 190.7
H16 50.9 -254.4 150.0
H17 201.0 -279.0 59.7
H18 188.8 -148.3 178.4
H19 268.0 62.8 -35.7
H20 177.4 74.1 -186.8
H21 282.2 -64.0 -157.7
H22 -115.6 -225.4 -111.1
H23 -65.2 -110.7 -235.6
H24 30.3 -255.4 -205.9